**Conformers, computed (isolated molecules, atoms numbered as in the SMILES, hydrogens last, machine-learned potential, ±0.1 kcal/mol)**

**N#CCC(=O)O/N=C\C1CC1**

conformer	shape	ΔE (kcal/mol)
1	C2-C3-C4-O5 -177°; C3-C4-O6-N7 179°; C4-O6-N7-C8 179°; N7-C8-C9-C10 148°	0.00
2	C2-C3-C4-O5 0°; C3-C4-O6-N7 0°; C4-O6-N7-C8 180°; N7-C8-C9-C10 -147°	0.28
3	C2-C3-C4-O5 0°; C3-C4-O6-N7 0°; C4-O6-N7-C8 -180°; N7-C8-C9-C10 -36°	2.21
4	C2-C3-C4-O5 154°; C3-C4-O6-N7 -179°; C4-O6-N7-C8 177°; N7-C8-C9-C10 -36°	2.29

19
N#CCC(=O)O/N=C\C1CC1 conformer 1, 0.00 kcal/mol
N -0.6485 -2.0691 2.4500
C 0.4841 -1.9084 2.2883
C 1.9167 -1.7063 2.0905
C 2.2852 -0.7954 0.9267
O 3.4132 -0.5832 0.6061
O 1.1655 -0.2981 0.3661
N 1.4362 0.5842 -0.7271
C 0.3212 0.9892 -1.2028
C -1.0414 0.6646 -0.7815
C -2.0881 1.7472 -0.9429
C -2.0924 0.5823 -1.8697
H 2.3516 -1.2739 2.9905
H 2.4062 -2.6638 1.9237
H 0.4520 1.6683 -2.0397
H -1.1454 -0.0039 0.0567
H -2.8442 1.7987 -0.1758
H -1.7580 2.7003 -1.3281
H -1.7636 0.7413 -2.8857
H -2.8505 -0.1740 -1.7452

19
N#CCC(=O)O/N=C\C1CC1 conformer 2, 0.28 kcal/mol
N 5.5082 -0.2954 1.0211
C 4.3544 -0.2788 0.9773
C 2.8951 -0.2757 0.9846
C 2.3421 0.0999 -0.3767
O 3.0008 0.3604 -1.3359
O 0.9861 0.1350 -0.4895
N 0.3073 -0.1918 0.7179
C -0.9554 -0.1372 0.5338
C -1.6950 0.1960 -0.6813
C -3.0186 0.9114 -0.5051
C -3.0103 -0.5231 -0.9011
H 2.5262 0.4211 1.7344
H 2.5209 -1.2560 1.2729
H -1.5197 -0.3796 1.4287
H -1.1084 0.4389 -1.5506
H -3.3157 1.1583 0.5028
H -3.2654 1.6509 -1.2499
H -3.3013 -1.2552 -0.1631
H -3.2513 -0.7790 -1.9203

19
N#CCC(=O)O/N=C\C1CC1 conformer 3, 2.21 kcal/mol
N 0.5902 3.5921 -3.7567
C 0.3474 3.0033 -2.7934
C 0.0159 2.3128 -1.5517
C 0.4326 0.8563 -1.6064
O 0.9611 0.3257 -2.5343
O 0.1717 0.1131 -0.4955
N -0.4581 0.8506 0.5461
C -0.6737 0.1044 1.5617
C -0.3984 -1.3132 1.8290
C -0.5040 -2.4046 0.7793
C 0.8327 -2.0441 1.3251
H 0.5040 2.8007 -0.7104
H -1.0531 2.3792 -1.3596
H -1.1534 0.6646 2.3564
H -0.7227 -1.6049 2.8165
H -0.7267 -2.1015 -0.2293
H -0.9657 -3.3219 1.1088
H 1.5027 -1.5012 0.6808
H 1.2975 -2.7114 2.0334

19
N#CCC(=O)O/N=C\C1CC1 conformer 4, 2.29 kcal/mol
N 0.3904 1.3597 -2.6727
C 0.9125 1.7477 -1.7177
C 1.5842 2.2411 -0.5198
C 1.7956 1.1957 0.5659
O 2.6757 1.2582 1.3660
O 0.8233 0.2589 0.4924
N 0.9686 -0.7378 1.5097
C -0.0001 -1.5698 1.4517
C -1.1856 -1.6854 0.5901
C -1.9658 -0.4946 0.0659
C -1.2010 -1.3439 -0.8876
H 2.5593 2.6459 -0.7779
H 0.9934 3.0493 -0.0874
H 0.1139 -2.3300 2.2170
H -1.7919 -2.5367 0.8612
H -1.5765 0.4854 0.2823
H -3.0399 -0.5886 0.0971
H -0.3071 -0.9278 -1.3195
H -1.7490 -2.0275 -1.5167

**CN(C)C1CCN(Cc2ccccc2)CC1**

conformer	shape	ΔE (kcal/mol)
1	C1-N2-C4-C5 -180°; C6-N7-C8-C9 172°; N7-C8-C9-C10 126°; N2 on C4 equatorial; C8 on N7 equatorial	0.00
2	C1-N2-C4-C5 -69°; C6-N7-C8-C9 170°; N7-C8-C9-C10 -46°; N2 on C4 equatorial; C8 on N7 equatorial	0.23
3	C1-N2-C4-C5 72°; C6-N7-C8-C9 68°; N7-C8-C9-C10 -127°; N2 on C4 equatorial; C8 on N7 equatorial	0.25
4	C1-N2-C4-C5 71°; C6-N7-C8-C9 -63°; N7-C8-C9-C10 89°; N2 on C4 equatorial; C8 on N7 equatorial	1.42